**Vibrations, calculated (gas phase, harmonic)**

**N#CC/N=C/C=C\CO, C6H8N2O**

Frequencies (harmonic, cm-1): 36, 76, 135, 146, 162, 265, 278, 352, 362, 446, 523, 577, 641, 750, 775, 898, 934, 966, 1000, 1021, 1035, 1062, 1086, 1103, 1228, 1257, 1274, 1363, 1382, 1410, 1444, 1467, 1482, 1506, 1659, 1696, 2304, 3009, 3017, 3034, 3094, 3115, 3166, 3187, 3697
Zero-point energy: 84.9 kcal/mol
Entropy at 298.15 K (vibrations below 60 cm^-1 counted as 60): 400.4 J/(mol K)
Rotational constants (GHz): 2.982, 0.882, 0.746

**N#CC/N=C\C=C\CO, C6H8N2O**

Frequencies (harmonic, cm-1): 40, 69, 111, 140, 187, 237, 277, 343, 346, 348, 454, 550, 632, 697, 783, 904, 939, 972, 987, 991, 1014, 1022, 1130, 1166, 1218, 1251, 1281, 1332, 1354, 1388, 1407, 1420, 1494, 1496, 1668, 1706, 2292, 3011, 3045, 3077, 3114, 3121, 3145, 3201, 3825
Zero-point energy: 84.6 kcal/mol
Entropy at 298.15 K (vibrations below 60 cm^-1 counted as 60): 406.7 J/(mol K)
Rotational constants (GHz): 2.507, 0.952, 0.743

**c1ccc(C[C@@H]2CCC[C@@H](C3CC3)N2)cc1, C15H21N**

Frequencies (harmonic, cm-1): 17, 52, 68, 86, 109, 144, 168, 225, 247, 288, 345, 355, 384, 412, 437, 446, 476, 505, 520, 594, 626, 634, 712, 750, 779, 789, 817, 830, 838, 854, 860, 879, 894, 902, 927, 948, 961, 985, 987, 997, 1004, 1019, 1027, 1050, 1050, 1076, 1078, 1093, 1103, 1129, 1136, 1149, 1172, 1188, 1199, 1200, 1204, 1221, 1232, 1233, 1246, 1294, 1302, 1317, 1333, 1343, 1358, 1365, 1375, 1388, 1392, 1402, 1440, 1473, 1478, 1483, 1489, 1493, 1501, 1506, 1519, 1533, 1631, 1653, 2908, 3027, 3028, 3029, 3035, 3042, 3075, 3081, 3087, 3092, 3136, 3143, 3162, 3166, 3167, 3185, 3193, 3207, 3224, 3238, 3508
Zero-point energy: 207.9 kcal/mol
Entropy at 298.15 K (vibrations below 60 cm^-1 counted as 60): 497.0 J/(mol K)
Rotational constants (GHz): 0.744, 0.410, 0.297

**c1ccc(C[C@@H]2CCC[C@H](C3CC3)N2)cc1, C15H21N**

Frequencies (harmonic, cm-1): 30, 44, 51, 84, 121, 135, 164, 218, 258, 273, 306, 354, 393, 412, 422, 442, 476, 509, 523, 571, 598, 629, 713, 763, 780, 805, 820, 838, 839, 856, 861, 883, 894, 928, 940, 949, 962, 986, 989, 1003, 1005, 1018, 1047, 1050, 1059, 1075, 1081, 1105, 1122, 1137, 1143, 1162, 1172, 1184, 1198, 1201, 1206, 1220, 1231, 1236, 1248, 1291, 1305, 1318, 1332, 1343, 1358, 1366, 1368, 1383, 1387, 1412, 1441, 1473, 1475, 1482, 1486, 1489, 1499, 1500, 1519, 1532, 1631, 1653, 2891, 2897, 3019, 3026, 3031, 3038, 3074, 3078, 3086, 3091, 3138, 3143, 3162, 3167, 3173, 3185, 3194, 3206, 3225, 3238, 3495
Zero-point energy: 207.8 kcal/mol
Entropy at 298.15 K (vibrations below 60 cm^-1 counted as 60): 500.4 J/(mol K)
Rotational constants (GHz): 0.761, 0.341, 0.261

**C1=C(Cc2ccccc2)CC1, C11H12**

Frequencies (harmonic, cm-1): 16, 59, 71, 203, 223, 310, 335, 382, 410, 485, 584, 629, 700, 712, 739, 784, 830, 858, 877, 896, 924, 931, 938, 986, 987, 1004, 1019, 1038, 1050, 1085, 1105, 1163, 1171, 1177, 1198, 1204, 1210, 1231, 1240, 1278, 1333, 1361, 1378, 1472, 1480, 1488, 1494, 1534, 1634, 1654, 1678, 3022, 3049, 3056, 3058, 3095, 3110, 3171, 3171, 3186, 3195, 3198, 3207
Zero-point energy: 123.0 kcal/mol
Entropy at 298.15 K (vibrations below 60 cm^-1 counted as 60): 407.9 J/(mol K)
Rotational constants (GHz): 2.820, 0.594, 0.590

**C#CCC(N)=S, C4H5NS**

Frequencies (harmonic, cm-1): 36, 158, 307, 322, 424, 431, 487, 505, 644, 656, 677, 816, 932, 946, 1004, 1232, 1264, 1355, 1425, 1458, 1639, 2174, 3075, 3115, 3458, 3557, 3704
Zero-point energy: 51.2 kcal/mol
Entropy at 298.15 K (vibrations below 60 cm^-1 counted as 60): 340.9 J/(mol K)
Rotational constants (GHz): 8.937, 1.553, 1.334